Enthalpies of isomers (computed, gas phase, 298.15 K)

C17H32N2O2SSi (±4 kJ/mol):

| isomer | enthalpy above the lowest of these (kJ/mol) |
| --- | --- |
| CC(C)(C)C[Si](C)(C)/C=C/[C@H]1N[C@@H]2[C@H]1CSC[C@H]2[C@H](N)OC=O | 0.0 |
| C#C[C@H]1C[C@@H](NS(=O)(=O)[C@@H]2CC[C@H]([Si](C)(C)C)CC2)[C@@H]1N(C)C | 161.7 |

C6H5ClF3NO2 (±1 kJ/mol):

| isomer | enthalpy above the lowest of these (kJ/mol) |
| --- | --- |
| FC(F)(F)O[C@H]1NCO[C@@H]1C#CCl | 0.0 |
| FC(F)(F)O[C@H]1NCO[C@H]1C#CCl | 3.4 |

C11H9NO (±2 kJ/mol):

| isomer | enthalpy above the lowest of these (kJ/mol) |
| --- | --- |
| NC(=O)c1cccc2ccccc12 | 0.0 |
| Oc1cc(-c2ccccc2)ccn1 | 47.9 |
| O=c1cc(-c2ccccc2)cc[nH]1 | 51.4 |
| C=Cc1cccc(C(=O)CC#N)c1 | 163.5 |
| C=CCC(=O)c1cccc(C#N)c1 | 168.6 |
| N#Cc1ccc([C@H]2CCC2=O)cc1 | 175.3 |